Conformers of N#C[C@@](O)(CO)Cc1ccccc1 (computed, isolated molecules, atoms numbered as in the SMILES, hydrogens last, ±0.1 kcal/mol)

| conformer | shape | energy above the lowest (kcal/mol) |
| --- | --- | --- |
| 1 | C2-C3-O4-H14 -76°; C2-C3-C5-O6 -177°; C3-C5-O6-H17 59°; C2-C3-C7-C8 70°; C3-C7-C8-C9 -85° | 0.00 |
| 2 | C2-C3-O4-H14 76°; C2-C3-C5-O6 -66°; C3-C5-O6-H17 78°; C2-C3-C7-C8 -62°; C3-C7-C8-C9 82°; hydrogen bond O4-H···O6 2.22 Å | 0.41 |
| 3 | C2-C3-O4-H14 78°; C2-C3-C5-O6 -65°; C3-C5-O6-H17 75°; C2-C3-C7-C8 -172°; C3-C7-C8-C9 -76°; hydrogen bond O4-H···O6 2.23 Å | 0.82 |
| 4 | C2-C3-O4-H14 -66°; C2-C3-C5-O6 -60°; C3-C5-O6-H17 -53°; C2-C3-C7-C8 66°; C3-C7-C8-C9 90° | 1.05 |
| 5 | C2-C3-O4-H14 143°; C2-C3-C5-O6 -158°; C3-C5-O6-H17 -77°; C2-C3-C7-C8 -173°; C3-C7-C8-C9 -79°; hydrogen bond O4-H···O6 2.03 Å | 1.48 |